Calculated positions (bohr), a relaxed molecule. Atoms in the order of the SMILES, hydrogens last

**COC(=O)C(=O)CCC(=O)c1ccc(OC)cc1**

atom x y z
C1 -9.365 3.604 -4.754
O2 -6.690 3.886 -4.444
C3 -6.004 4.752 -2.195
O4 -7.427 5.321 -0.509
C5 -3.134 5.021 -1.966
O6 -1.816 5.158 -3.822
C7 -2.102 5.218 0.687
C8 0.160 3.472 0.976
C9 -0.626 0.758 0.497
O10 -2.763 0.305 -0.233
C11 1.233 -1.297 0.894
C12 0.474 -3.800 0.485
C13 2.146 -5.767 0.817
C14 4.637 -5.275 1.565
O15 6.136 -7.328 1.832
C16 8.681 -6.902 2.539
C17 5.424 -2.797 1.975
C18 3.712 -0.830 1.638
H19 -10.296 5.423 -4.547
H20 -9.620 2.865 -6.646
H21 -10.104 2.302 -3.350
H22 -1.524 7.174 0.987
H23 -3.577 4.769 2.040
H24 1.631 3.972 -0.384
H25 0.983 3.641 2.856
H26 -1.450 -4.151 -0.099
H27 1.588 -7.707 0.507
H28 9.559 -8.751 2.621
H29 8.798 -6.000 4.390
H30 9.654 -5.738 1.142
H31 7.334 -2.378 2.547
H32 4.351 1.083 1.955